Conformers, calculated (gas phase, atoms numbered as in the SMILES, hydrogens last, from a machine-learned potential, ±0.4 kJ/mol)

**CN(/C=C/c1ccc(N)cc1)C[SiH3]**

{"conformer": "1", "shape": "C1-N2-C3-C4 7°; C3-C4-C5-C6 -22°; C7-C8-N9-H21 -28°; C1-N2-C12-Si13 -67°", "delta_e_kj_per_mol": 0.00}
{"conformer": "2", "shape": "C1-N2-C3-C4 -8°; C3-C4-C5-C6 -164°; C7-C8-N9-H21 -28°; C1-N2-C12-Si13 -70°", "delta_e_kj_per_mol": 0.14}
{"conformer": "3", "shape": "C1-N2-C3-C4 -146°; C3-C4-C5-C6 19°; C7-C8-N9-H21 27°; C1-N2-C12-Si13 -137°", "delta_e_kj_per_mol": 0.18}
{"conformer": "4", "shape": "C1-N2-C3-C4 -154°; C3-C4-C5-C6 -158°; C7-C8-N9-H21 155°; C1-N2-C12-Si13 72°", "delta_e_kj_per_mol": 0.87}
{"conformer": "5", "shape": "C1-N2-C3-C4 -148°; C3-C4-C5-C6 -12°; C7-C8-N9-H21 156°; C1-N2-C12-Si13 -135°", "delta_e_kj_per_mol": 1.25}

**CN(/C=C\c1ccc(N)cc1)C[SiH3]**

{"conformer": "1", "shape": "C1-N2-C3-C4 -175°; C3-C4-C5-C6 -157°; C7-C8-N9-H21 -27°; C1-N2-C12-Si13 75°", "delta_e_kj_per_mol": 0.00}
{"conformer": "2", "shape": "C1-N2-C3-C4 177°; C3-C4-C5-C6 -148°; C7-C8-N9-H21 27°; C1-N2-C12-Si13 -88°", "delta_e_kj_per_mol": 1.94}
{"conformer": "3", "shape": "C1-N2-C3-C4 15°; C3-C4-C5-C6 45°; C7-C8-N9-H21 27°; C1-N2-C12-Si13 -80°", "delta_e_kj_per_mol": 7.23}
{"conformer": "4", "shape": "C1-N2-C3-C4 -14°; C3-C4-C5-C6 -46°; C7-C8-N9-H21 28°; C1-N2-C12-Si13 79°", "delta_e_kj_per_mol": 7.62}